Bonds broken and formed, calculated (gas phase, 298.15 K, bond dissociation enthalpies in kJ/mol, from a machine-learned potential, ±2 kJ/mol)

OCc1nc(C2CC2)co1 + hydrogen fluoride (F) -> Fc1nc(C2CC2)co1 + methanol (CO): ΔH 77.9 kJ/mol
  broken: C-C in OCc1nc(C2CC2)co1 446.6, F-H in hydrogen fluoride (F) 570.3
  formed: C-F in Fc1nc(C2CC2)co1 537.4, C-H in methanol (CO) 401.6